Computed reaction energies (gas phase, 298.15 K, machine-learned potential, ±3 kJ/mol)

| reaction | ΔH (kJ/mol) |
| --- | --- |
| FC(F)(F)CCCCBr + methane (C) → CC(F)(F)F + CCCCBr | 7 |
| FC(F)(F)CCCCBr + chlorine (ClCl) → FC(F)(F)C(Cl)CCCBr + hydrogen chloride (Cl) | -107 |
| FC(F)(F)CCCCCc1ccccc1 + chlorine (ClCl) → FC(F)(F)CCC(Cl)CCc1ccccc1 + hydrogen chloride (Cl) | -136 |
| FC(F)(F)CCCCCc1ccccc1 + nitric acid (O[N+](=O)[O-]) → O=[N+]([O-])c1cccc(CCCCCC(F)(F)F)c1 + water (O) | -129 |
| FC(F)(F)CCCCCl + chlorine (ClCl) → FC(F)(F)CCC(Cl)CCl + hydrogen chloride (Cl) | -127 |
| FC(F)(F)CCCCCl + water (O) → OCCCCC(F)(F)F + hydrogen chloride (Cl) | 26 |
| FC(F)(F)CCCCS + methane (C) → CC(F)(F)F + CCCCS | 8 |
| FC(F)(F)CCCCS + chlorine (ClCl) → FC(F)(F)CC(Cl)CCS + hydrogen chloride (Cl) | -122 |
| N#CCCCCCc1ccccc1 + chlorine (ClCl) → N#CCCCCCc1ccc(Cl)cc1 + hydrogen chloride (Cl) | -123 |
| N#CCCCCCc1ccccc1 + methane (C) → hydrogen cyanide (C#N) + CCCCCCc1ccccc1 | 45 |
| N#CCCCCOP(=O)(O)O + methane (C) → acetonitrile (CC#N) + CCCCOP(=O)(O)O | 21 |
| N#CCCCCOP(=O)(O)O + chlorine (ClCl) → N#CCC(Cl)CCOP(=O)(O)O + hydrogen chloride (Cl) | -120 |